Electron affinities of radicals, calculated (gas phase, 298.15 K, from a machine-learned potential, ±0.5 kcal/mol):

{"radical": "CC(C)C1C[C](CO)C(=O)O1", "anion": "CC(C)C1C[C-](CO)C(=O)O1", "electron_affinity_kcal_per_mol": 45.6}
{"radical": "CCc1nc(C[O])cs1", "anion": "CCc1nc(C[O-])cs1", "electron_affinity_kcal_per_mol": 49.6}
{"radical": "CC(C)C1CC(C[O])C(=O)O1", "anion": "CC(C)C1CC(C[O-])C(=O)O1", "electron_affinity_kcal_per_mol": 56.7}
{"radical": "FC1=C[N]c2cc(F)ccc21", "anion": "Fc1ccc2c(F)c[n-]c2c1", "electron_affinity_kcal_per_mol": 59.7}